Enthalpies of homolysis of CC(=O)NCC(O)(O)C#N, computed (gas phase, 298.15 K, ±2 kJ/mol):

bond  radicals formed               enthalpy of homolysis (kJ/mol)
C-C   [CH3] + N#CC(O)(O)CN[C]=O     387.3
C-N   C[C]=O + N#CC(O)(O)C[NH]      414.6
C-N   CC([NH])=O + [CH2]C(O)(O)C#N  427.8
C-C   [CH2]NC(C)=O + N#C[C](O)O     337.2
C-O   CC(=O)NC[C](O)C#N + [OH]      367.0
C-C   CC(=O)NC[C](O)O + [C]#N       465.2
C-H   [CH2]C(=O)NCC(O)(O)C#N + [H]  412.8
N-H   CC(=O)[N]CC(O)(O)C#N + [H]    465.2
C-H   CC(=O)N[CH]C(O)(O)C#N + [H]   409.6
O-H   CC(=O)NCC([O])(O)C#N + [H]    466.3